Computed conformers of O=C(O)[C@@H]1C(=O)NC(=O)[C@@H]1c1ccc(Cl)cc1 (isolated molecules, atoms numbered as in the SMILES, hydrogens last, ±0.4 kJ/mol)

conformer	shape	energy above the lowest (kJ/mol)
1	O1-C2-O3-H18 1°; O1-C2-C4-C5 42°; C8-C10-C11-C12 147°	0.0
2	O1-C2-O3-H18 -179°; O1-C2-C4-C5 162°; C8-C10-C11-C12 104°; hydrogen bond O3-H···O6 1.82 Å	1.4
3	O1-C2-O3-H18 -180°; O1-C2-C4-C5 163°; C8-C10-C11-C12 127°; hydrogen bond O3-H···O6 1.82 Å	2.0